Bond dissociation enthalpy by substituent (calculated, isolated molecules, 298.15 K, ±0.5 kcal/mol):

substituent	molecule	product	bond dissociation enthalpy (kcal/mol)
carbamoyl	carbamoylcyclohexane, NC(=O)C1CCCCC1	NC(=O)C1[CH]CCCC1 + [H]	99.4
benzyl	benzylcyclohexane, c1ccc(CC2CCCCC2)cc1	[CH]1CCCCC1Cc1ccccc1 + [H]	99.3
methylsulfonyl	methylsulfonylcyclohexane, CS(=O)(=O)C1CCCCC1	CS(=O)(=O)C1[CH]CCCC1 + [H]	99.8
amino	aminocyclohexane, NC1CCCCC1	NC1[CH]CCCC1 + [H]	99.8
formyl	formylcyclohexane, O=CC1CCCCC1	O=CC1[CH]CCCC1 + [H]	99.4
trifluoromethyl	trifluoromethylcyclohexane, FC(F)(F)C1CCCCC1	FC(F)(F)C1[CH]CCCC1 + [H]	100.0
cyclopropyl	cyclopropylcyclohexane, C1CCC(C2CC2)CC1	[CH]1CCCCC1C1CC1 + [H]	99.3
methoxy	methoxycyclohexane, COC1CCCCC1	COC1[CH]CCCC1 + [H]	99.6
H	cyclohexane, C1CCCCC1	[CH]1CCCCC1 + [H]	99.0
bromo	bromocyclohexane, BrC1CCCCC1	BrC1[CH]CCCC1 + [H]	96.2
ethyl	ethylcyclohexane, CCC1CCCCC1	CCC1[CH]CCCC1 + [H]	99.0
dimethylamino	dimethylaminocyclohexane, CN(C)C1CCCCC1	CN(C)C1[CH]CCCC1 + [H]	98.7
mercapto	mercaptocyclohexane, SC1CCCCC1	SC1[CH]CCCC1 + [H]	98.8
isopropyl	isopropylcyclohexane, CC(C)C1CCCCC1	CC(C)C1[CH]CCCC1 + [H]	98.6
fluoro	fluorocyclohexane, FC1CCCCC1	FC1[CH]CCCC1 + [H]	100.2
ethynyl	ethynylcyclohexane, C#CC1CCCCC1	C#CC1[CH]CCCC1 + [H]	100.0
vinyl	vinylcyclohexane, C=CC1CCCCC1	C=CC1[CH]CCCC1 + [H]	99.4
methyl	methylcyclohexane, CC1CCCCC1	CC1[CH]CCCC1 + [H]	99.2
methoxycarbonyl	methoxycarbonylcyclohexane, COC(=O)C1CCCCC1	COC(=O)C1[CH]CCCC1 + [H]	99.7
chloro	chlorocyclohexane, ClC1CCCCC1	ClC1[CH]CCCC1 + [H]	98.4